**Computed geometry and vibrations (gas phase, Å, at the energy minimum)**

Nc1ccc(/C=C/[C@@H](C=O)C(=O)O)cc1, C11H11NO3

26
Nc1ccc(/C=C/[C@@H](C=O)C(=O)O)cc1 C11H11NO3
N 3.0644 -2.1615 -3.4020
C 2.3298 -1.6038 -2.3586
C 1.2111 -0.8059 -2.6252
C 0.4425 -0.2984 -1.5936
C 0.7546 -0.5687 -0.2558
C -0.0308 -0.0603 0.8693
C -1.1092 0.7297 0.8026
C -1.8247 1.2295 2.0212
C -1.3677 2.6579 2.3067
O -2.0870 3.6213 2.2926
C -3.3255 1.2178 1.8542
O -3.9068 1.2705 0.8056
O -3.9453 1.1604 3.0462
C 1.8704 -1.3689 -0.0019
C 2.6496 -1.8801 -1.0296
H 3.0149 -1.6543 -4.2692
H 4.0113 -2.4061 -3.1667
H 0.9446 -0.5903 -3.6519
H -0.4149 0.3135 -1.8369
H 0.3108 -0.3805 1.8499
H -1.5064 1.0769 -0.1423
H -1.5500 0.6343 2.8947
H -0.2854 2.7426 2.5036
H -4.8921 1.2202 2.8662
H 2.1352 -1.5954 1.0232
H 3.5065 -2.5006 -0.8025

Vibrational wavenumbers, cm⁻¹: 19, 36, 57, 65, 74, 111, 149, 186, 216, 247, 295, 322, 352, 396, 418, 424, 490, 497, 520, 582, 603, 614, 652, 660, 729, 786, 806, 824, 830, 847, 863, 874, 952, 972, 985, 995, 1031, 1048, 1089, 1128, 1147, 1156, 1200, 1237, 1242, 1273, 1312, 1320, 1326, 1359, 1363, 1384, 1438, 1472, 1560, 1627, 1656, 1673, 1698, 1779, 1829, 2947, 3066, 3131, 3168, 3173, 3185, 3186, 3197, 3572, 3676, 3769
Zero-point energy: 5.509 eV
Entropy at 298.15 K (vibrations below 60 cm^-1 counted as 60): 509.0 J/(mol K)
Rotational constants (GHz): 1.705, 0.212, 0.207

Nc1ccc(/C=C\[C@@H](C=O)C(=O)O)cc1, C11H11NO3

26
Nc1ccc(/C=C\[C@@H](C=O)C(=O)O)cc1 C11H11NO3
N 3.5418 1.7002 2.2190
C 2.4549 1.4599 1.3834
C 2.2516 0.1965 0.8244
C 1.2025 -0.0321 -0.0537
C 0.3198 0.9970 -0.3997
C -0.7993 0.8077 -1.3310
C -1.6344 -0.2367 -1.4207
C -1.6537 -1.4368 -0.4996
C -3.0586 -1.4914 0.0486
O -3.9430 -2.1992 -0.3852
C -1.1642 -2.6810 -1.2436
O 0.0084 -2.9202 -1.3383
O -2.0900 -3.4500 -1.8159
C 0.5518 2.2676 0.1375
C 1.5922 2.4984 1.0218
H 3.4324 2.4815 2.8426
H 3.8978 0.8879 2.6932
H 2.9326 -0.6096 1.0653
H 1.0900 -1.0124 -0.4983
H -0.9751 1.6237 -2.0239
H -2.3979 -0.2301 -2.1896
H -0.9668 -1.2586 0.3262
H -3.2670 -0.7815 0.8625
H -2.9722 -3.1565 -1.5180
H -0.1020 3.0863 -0.1349
H 1.7483 3.4895 1.4277

Vibrational wavenumbers, cm⁻¹: 32, 54, 61, 75, 122, 130, 159, 256, 262, 297, 301, 315, 387, 404, 420, 437, 470, 529, 578, 590, 632, 658, 710, 747, 757, 771, 792, 819, 836, 852, 860, 915, 941, 962, 992, 1009, 1032, 1038, 1081, 1094, 1150, 1206, 1216, 1229, 1267, 1273, 1315, 1337, 1343, 1368, 1412, 1427, 1450, 1468, 1559, 1622, 1655, 1673, 1679, 1752, 1829, 2992, 3100, 3144, 3168, 3169, 3174, 3185, 3190, 3526, 3575, 3680
Zero-point energy: 5.549 eV
Entropy at 298.15 K (vibrations below 60 cm^-1 counted as 60): 492.5 J/(mol K)
Rotational constants (GHz): 1.320, 0.292, 0.266

C=CCCC(=S)c1ccc(C#N)cc1, C12H11NS

25
C=CCCC(=S)c1ccc(C#N)cc1 C12H11NS
C -0.0732 2.9442 -0.7500
C 0.5095 2.2676 -1.7383
C 1.4662 1.1361 -1.5290
C 0.9524 -0.1751 -2.1507
C -0.3892 -0.5747 -1.5947
S -1.7082 -0.6401 -2.5470
C -0.4665 -0.8674 -0.1440
C -1.6543 -0.6402 0.5606
C -1.7416 -0.9190 1.9130
C -0.6352 -1.4448 2.5854
C -0.7227 -1.7454 3.9850
N -0.7918 -1.9900 5.1148
C 0.5565 -1.6758 1.8986
C 0.6394 -1.3754 0.5473
H -0.7664 3.7481 -0.9498
H 0.1333 2.7093 0.2865
H 0.2732 2.5181 -2.7673
H 1.6467 1.0044 -0.4614
H 2.4259 1.3679 -1.9956
H 1.6811 -0.9688 -1.9710
H 0.8507 -0.0624 -3.2280
H -2.5040 -0.2380 0.0289
H -2.6578 -0.7338 2.4538
H 1.4072 -2.0841 2.4240
H 1.5686 -1.5607 0.0292

Vibrational wavenumbers, cm⁻¹: 25, 39, 62, 73, 96, 126, 156, 221, 223, 301, 330, 404, 406, 425, 437, 454, 542, 552, 590, 628, 654, 654, 744, 785, 840, 852, 861, 907, 940, 955, 979, 995, 998, 1015, 1028, 1038, 1128, 1137, 1191, 1200, 1215, 1226, 1241, 1303, 1319, 1322, 1336, 1359, 1368, 1435, 1459, 1486, 1495, 1539, 1600, 1651, 1694, 2281, 3037, 3047, 3088, 3116, 3140, 3150, 3201, 3203, 3216, 3216, 3237
Zero-point energy: 5.329 eV
Entropy at 298.15 K (vibrations below 60 cm^-1 counted as 60): 488.3 J/(mol K)
Rotational constants (GHz): 1.075, 0.344, 0.316